Torsional energies of O=[N+]([O-])[C@@H]1CCN1 (computed, isolated molecules, the rest relaxed at each angle, atoms numbered as in the SMILES, hydrogens last, ±0.004 eV)

O1-N2-C4-C5 angle (degrees): energy (eV)
-150: 0.102
-120: 0.057
-90: 0.005
-60: 0.016
-30: 0.081
0: 0.114
30: 0.104
60: 0.055
90: 0.003
120: 0.013
150: 0.077
180: 0.115